# Isomers, calculated (isolated molecules, 298.15 K)

## C10H14N2O2 (±1 kJ/mol)

isomer,ΔH relative to the lowest isomer listed (kJ/mol)
COC/C(=N/Cc1ccncc1)OC,13
COC/C(=N\Cc1ccncc1)OC,0

## C6H11NOS (±0.8 kJ/mol)

isomer,ΔH relative to the lowest isomer listed (kJ/mol)
C=C(CN)CO/C=C/S,5
C=C(CN)CO/C=C\S,0

## C10H19NO5 (±1.1 kJ/mol)

isomer,ΔH relative to the lowest isomer listed (kJ/mol)
CN(CC(=O)O)[C@@]1(O)OCCC[C@H]1CCO,7
CN(CC(=O)O)[C@@]1(O)OCCC[C@@H]1CCO,0

## C17H21FN2O4 (±4 kJ/mol)

isomer,ΔH relative to the lowest isomer listed (kJ/mol)
O=C(O)OC[C@@H]1CC[C@@]2(C#CC3CN(C#CF)C3)CCN[C@H]2CO1,381
COc1cc2[nH]c(CC[C@@H]3CCC[C@H](F)O3)c(C=O)c2cc1NO,18
C[C@@H](F)OC(=O)[C@]1(C#Cc2cccc(CCO)c2)CNCN[C@@H]1O,0

## C2H6OS (±0.9 kJ/mol)

isomer,ΔH relative to the lowest isomer listed (kJ/mol)
CS(C)=O (dimethyl sulfoxide),66
COCS,58
CSCO,22
OCCS,14
C[C@@H](O)S,0

## C10H9F3O2 (±3 kJ/mol)

isomer,ΔH relative to the lowest isomer listed (kJ/mol)
O=C[C@@H](CC(F)(F)F)Oc1ccccc1,138
O=C[C@@H](COC(F)(F)F)c1ccccc1,108
O=COCCc1ccc(C(F)(F)F)cc1,62
O=C(O)[C@@H](Cc1ccc(F)cc1)C(F)F,55
O=C(O)[C@@H](CC(F)F)c1ccc(F)cc1,48
C[C@@H](C(=O)O)c1ccc(C(F)(F)F)cc1,2
O=C(O)[C@@H](CC(F)(F)F)c1ccccc1,1
O=C(O)CCc1ccc(C(F)(F)F)cc1,0

## C14H30N2O3S2Si (±1.3 kJ/mol)

isomer,ΔH relative to the lowest isomer listed (kJ/mol)
CO[C@@]1(N)CSC[C@@]2([Si](C)(C)C)NC[C@H](C)[C@@H](S(C)(=O)=O)[C@H]12,7
CO[C@@]1(N)CSC[C@@]2([Si](C)(C)C)NC[C@@H](C)[C@H](S(C)(=O)=O)[C@@H]12,2
CO[C@@]1(N)CSC[C@@]2([Si](C)(C)C)NC[C@H](C)[C@@H](S(C)(=O)=O)[C@@H]12,2
CO[C@@]1(N)CSC[C@@]2([Si](C)(C)C)NC[C@H](C)[C@H](S(C)(=O)=O)[C@@H]12,0

## C6H11OP (±0.8 kJ/mol)

isomer,ΔH relative to the lowest isomer listed (kJ/mol)
C=C(/C=C/O)P(C)C,5
C=C(/C=C\O)P(C)C,0